Computed molecules in contact (isolated molecules, best geometry found, against the relaxed molecules far apart, machine-learned potential, ±0.1 kcal/mol)

{"pair": "O/C=C/F with hydrogen bromide (Br)", "energy_gained_on_contact_kcal_per_mol": 3.5, "closest_contact": "O···H 1.99 Å"}
{"pair": "C=C=CCl with ammonia (N)", "energy_gained_on_contact_kcal_per_mol": 3.5, "closest_contact": "H···N 2.40 Å"}
{"pair": "uracil (O=c1cc[nH]c(=O)[nH]1) with naphthalene (c1ccc2ccccc2c1)", "energy_gained_on_contact_kcal_per_mol": 8.4, "closest_contact": "H···C 2.95 Å"}
{"pair": "CP(C)CO with chloroform (ClC(Cl)Cl)", "energy_gained_on_contact_kcal_per_mol": 5.9, "closest_contact": "H···Cl 2.58 Å"}
{"pair": "formaldehyde (C=O) with methyl formate (COC=O)", "energy_gained_on_contact_kcal_per_mol": 4.3, "closest_contact": "O···H 2.76 Å"}
{"pair": "S=CCCl with acetamide (CC(N)=O)", "energy_gained_on_contact_kcal_per_mol": 7.1, "closest_contact": "H···O 2.41 Å"}